Reaction energies (computed, gas phase, 298.15 K, ±0.5 to 1.1 kcal/mol)

reaction,type,heat of reaction (kcal/mol),Gibbs energy of reaction (kcal/mol)
CCOC1CC(CCO)NCC1Cl ⇌ CCOC1=CCNC(CCO)C1 + Cl,loss of hydrogen chloride,13.3,1.4
CCOC1CC(CCO)NCC1Cl + ClCl ⇌ CC(Cl)OC1CC(CCO)NCC1Cl + Cl,chlorination of a saturated carbon,-33.3,-33.3
CCOC1CC(CCO)NCC1Cl + ClCl ⇌ CCOC1CC(CCO)NC(Cl)C1Cl + Cl,chlorination of a saturated carbon,-30.0,-30.2
CCOC1CC(CCO)NCC1Cl ⇌ CCOC1CC(CC=O)NCC1Cl + [H][H],loss of hydrogen from the alcohol,18.0,8.7
CCOC1CC(CCO)NCC1Cl + C ⇌ CCO + CCOC1CC(C)NCC1Cl,exchange of groups with methane,4.0,0.8
CCOC1CC(CCO)NCC1Cl ⇌ CCOC1C=CNC(CCO)C1 + Cl,loss of hydrogen chloride,11.8,0.8
CCOC1CC(CCO)NCC1Cl + O ⇌ CCOC1CC(CCO)NCC1O + Cl,exchange of chlorine for hydroxyl,5.0,5.5
CCOC1CC(CCO)NCC1Cl ⇌ C=CC1CC(OCC)C(Cl)CN1 + O,loss of water,10.9,-1.2
CCOC1CC(NC(=O)n2ncnn2)C(F)CN1 + O[N+](=O)[O-] ⇌ CCOC1CC(NC(=O)n2nnc([N+](=O)[O-])n2)C(F)CN1 + O,nitration of the aromatic ring with nitric acid,-16.3,-14.7
CCOC1CC(NC(=O)n2ncnn2)C(F)CN1 + O ⇌ CCOC1CC(N)C(F)CN1 + O=C(O)n1ncnn1,hydrolysis of the C(=O)-N bond,11.4,9.9
CCOC1CC(NC(=O)n2ncnn2)C(F)CN1 + ClCl ⇌ O=C(NC1CC(OCCCl)NCC1F)n1ncnn1 + Cl,chlorination of a saturated carbon,-26.3,-25.2
CCOC1CC(NC(=O)n2ncnn2)C(F)CN1 + C ⇌ CC + COC1CC(NC(=O)n2ncnn2)C(F)CN1,exchange of groups with methane,6.2,5.4
CCOC1CC(NC(=O)n2ncnn2)C(F)CN1 + ClCl ⇌ CCOC1CC(NC(=O)n2ncnn2)C(F)(Cl)CN1 + Cl,chlorination of a saturated carbon,-30.2,-28.9
CCOC1CC(NC(=O)n2ncnn2)C(F)CN1 + ClCl ⇌ CCOC1CC(NC(=O)n2nnc(Cl)n2)C(F)CN1 + Cl,chlorination of the aromatic ring,-22.1,-21.4
CCOC1CC1C=O + CO ⇌ CCOC1CC1C(O)OC,addition of methanol to the carbonyl group,-8.2,4.2
CCOC1CC1C=O + C ⇌ C=O + CCOC1CC1C,exchange of groups with methane,13.7,12.4
CCOC1CC1C=O + [H][H] ⇌ CCOC1CC1CO,hydrogenation of the C=O bond,-15.0,-6.1
CCOC1CC1C=O + ClCl ⇌ CCOC1CC1(Cl)C=O + Cl,chlorination of a saturated carbon,-27.2,-26.4
CCOC1CC1C=O + ClCl ⇌ O=CC1CC1OCCCl + Cl,chlorination of a saturated carbon,-26.9,-26.7
CCOC1CC1C=O + OO ⇌ CCOC1CC1C(=O)O + O,oxidation of the C(=O)-H group with hydrogen peroxide,-88.3,-86.9
CCOC1CC1C=O + O ⇌ CCOC1CC1C(O)O,hydration of the carbonyl group,-5.3,7.1
CCOC1CC1C=O + [H][H] ⇌ CCOC(C)CC=O,opening of the three-membered ring with hydrogen,-35.1,-27.4
CCOC1CC1N + ClCl ⇌ CC(Cl)OC1CC1N + Cl,chlorination of a saturated carbon,-34.6,-33.7
CCOC1CC1N + [H][H] ⇌ CCOCC(C)N,opening of the three-membered ring with hydrogen,-38.6,-30.7
CCOC1CC1N + ClCl ⇌ NC1CC1OCCCl + Cl,chlorination of a saturated carbon,-27.5,-27.3
CCOC1CC1N + C ⇌ CC + COC1CC1N,exchange of groups with methane,5.8,5.1
CCOC1CC1N + [H][H] ⇌ CCOC(C)CN,opening of the three-membered ring with hydrogen,-38.3,-30.5
CCOC1CC1OCC + C ⇌ CC + CCOC1CC1OC,exchange of groups with methane,6.0,4.8
CCOC1CC1OCC + [H][H] ⇌ CCOCCCOCC,opening of the three-membered ring with hydrogen,-35.5,-27.8
CCOC1CC1OCC + [H][H] ⇌ CCOCC(C)OCC,opening of the three-membered ring with hydrogen,-38.2,-30.8
CCOC1CC1OCC + ClCl ⇌ CCOC1CC1(Cl)OCC + Cl,chlorination of a saturated carbon,-31.2,-30.6
CCOC1CC1OCC + ClCl ⇌ CCOC1C(Cl)C1OCC + Cl,chlorination of a saturated carbon,-26.7,-26.4
CCOC1CC2NCCC21O + ClCl ⇌ OC12CCNC1CC2OCCCl + Cl,chlorination of a saturated carbon,-27.3,-26.5
CCOC1CC2NCCC21O ⇌ CCOC1=C2CCNC2C1 + O,loss of water,24.0,11.8
CCOC1CC2NCCC21O + C ⇌ CC + COC1CC2NCCC21O,exchange of groups with methane,6.0,5.2
CCOC1CC2NCCC21O + [H][H] ⇌ CCOC1CCNCCC1O,opening of the four-membered ring with hydrogen,-26.3,-18.3
CCOC1CC2NCCC21O + ClCl ⇌ CCOC1(Cl)CC2NCCC21O + Cl,chlorination of a saturated carbon,-35.5,-34.6
CCOC1CC2NCCC21O ⇌ CCOC1CC2NCC=C21 + O,loss of water,26.6,14.4
CCOC1CC2NCCC21O + [H][H] ⇌ CCOC(C)C1(O)CCNC1,opening of the four-membered ring with hydrogen,-30.0,-22.9